Calculated geometry of CS(=O)(=O)[C@H](O)[C@@H](O)CF, C4H9FO4S (isolated molecules, Å, at the energy minimum)

Rotational constants (GHz): 1.886, 0.775, 0.736

19
CS(=O)(=O)[C@H](O)[C@@H](O)CF C4H9FO4S
O 1.550 0.118 0.234
C -0.440 1.013 -0.819
H 0.408 -0.980 -1.048
C 0.299 -0.216 -0.280
O -1.853 -1.581 0.389
H 1.238 1.695 -1.984
H -0.752 1.848 0.897
C 0.180 1.479 -2.120
H 1.455 1.006 0.606
H -0.339 2.364 -2.479
H 0.521 -2.912 1.049
S -0.740 -0.932 1.018
C 0.290 -2.140 1.778
H -1.490 0.762 -0.986
H 1.188 -1.656 2.147
O -0.287 2.090 0.085
F 0.053 0.474 -3.061
O -0.983 0.119 1.979
H -0.298 -2.551 2.595